# Heats of reaction (calculated, gas phase, 298.15 K, ±3 kJ/mol)

reaction: heat of reaction (kJ/mol)
- NC(Cl)C1CCCC([N+](=O)[O-])O1 + Cl ⇌ NCC1CCCC([N+](=O)[O-])O1 + ClCl: 133.3
- CC=O + CSCC(F)(F)F ⇌ O=CCSCC(F)(F)F + C: -9.7
- CC(=O)Oc1cc([N+](=O)[O-])nc(S(C)(=O)=O)c1 + O ⇌ CC(=O)Oc1ccnc(S(C)(=O)=O)c1 + O[N+](=O)[O-]: 110.0
- O=[N+]([O-])c1ccccc1-c1cscc1C1CC1 + O ⇌ c1ccc(-c2cscc2C2CC2)cc1 + O[N+](=O)[O-]: 118.3
- N#CCOC(=O)O + NCF ⇌ N#CCOC(=O)NCF + O: -20.9
- O=S(C#[N+][O-])CCl + Cl ⇌ CS(=O)C#[N+][O-] + ClCl: 95.5
- CSC1(C(C)(C)C)NCS(=O)C2NCCC21 + O ⇌ CSC1(C(C)(C)C)NCSC2NCCC21 + OO: 208.6
- FC(F)(F)OC1CCCCC1Br ⇌ FC(F)(F)OC1C=CCCC1 + Br: 73.7